## Torsional energies (computed, gas phase, the rest relaxed at each angle, atoms numbered as in the SMILES, hydrogens last, from a machine-learned potential, ±0.1 kcal/mol)

### C#CCc1cccc2ccccc12

| C2-C3-C4-C5 angle (degrees) | relative energy (kcal/mol) |
| --- | --- |
| 0 | 0.0 |
| 60 | 2.4 |
| 120 | 0.5 |
| 180 | 6.5 |
| 240 | 0.5 |
| 300 | 2.4 |

### C=C(C)[SiH2]C

| C1-C2-Si4-C5 angle (degrees) | relative energy (kcal/mol) |
| --- | --- |
| 0 | 0.0 |
| 60 | 1.7 |
| 120 | 0.1 |
| 180 | 2.0 |
| 240 | 0.1 |
| 300 | 1.7 |

### CC(=N)OCBr

| C2-O4-C5-Br6 angle (degrees) | relative energy (kcal/mol) |
| --- | --- |
| 0 | 14.1 |
| 60 | 1.6 |
| 120 | 1.6 |
| 180 | 1.6 |
| 240 | 1.6 |
| 300 | 1.6 |

### CC(C)(C)[C@@H]1CCO1

| C1-C2-C5-C6 angle (degrees) | relative energy (kcal/mol) |
| --- | --- |
| 0 | 5.4 |
| 60 | 0.2 |
| 120 | 5.5 |
| 180 | 0.2 |
| 240 | 5.4 |
| 300 | 0.3 |